**Computed tautomers (isolated molecules, 298.15 K, ±0.018 eV)**

tautomer A    tautomer B    ΔH (A to B) (eV)  ΔG (A to B) (eV)  B at equilibrium (%)
CCOC(O)=NCCN  CCOC(=O)NCCN  -0.746            -0.798            >99
CCOC(O)=NCCO  CCOC(=O)NCCO  -0.807            -0.822            >99
CCOC(O)=NCCl  CCOC(=O)NCCl  -0.818            -0.831            >99